# Geometry (computed, gas phase, Å, at the energy minimum)

15
C6H6N2O
C 1.851 -0.836 2.284
H 0.603 -0.663 -0.014
C 0.275 0.367 0.128
C 0.648 1.064 1.350
N 2.246 -1.925 2.261
H -2.471 -0.913 -2.736
H -0.649 0.843 -2.818
H -2.271 -0.992 -0.905
O -0.468 -1.113 -2.030
C -0.792 0.266 -1.914
C 1.371 0.510 2.337
H 0.309 2.086 1.445
C -1.846 -0.744 -1.869
N -0.428 0.982 -0.743
H 1.622 1.070 3.225
SMILES: N#C/C=C\C=N\[C@@H]1CO1

15
C5H7N3
C -0.565 -1.526 -0.651
C 0.930 2.010 1.105
N -1.181 -2.583 -1.410
C -0.390 0.833 -0.572
H -0.646 1.810 -0.978
H 0.647 2.955 0.660
C 0.488 0.847 0.599
N 2.483 2.131 3.169
N -0.880 -0.187 -1.159
H -0.900 -1.611 0.385
H 0.783 -0.084 1.062
H 0.516 -1.678 -0.670
H -0.888 -2.523 -2.376
C 1.787 2.069 2.245
H -2.185 -2.463 -1.409
SMILES: N#C/C=C/C=N\CN

15
C5H7N3
H 1.790 0.848 2.885
N 0.782 0.809 2.955
C -0.496 -0.434 -3.265
C 0.237 0.222 1.758
H -0.849 0.173 1.865
C -0.846 -1.154 -2.079
H 0.480 1.098 -1.471
H 0.466 1.766 3.038
N -0.220 0.129 -4.238
H -1.391 -2.074 -2.227
N 0.567 0.972 0.543
H -0.826 -1.339 -0.006
C -0.522 -0.729 -0.845
H 0.615 -0.799 1.681
C 0.213 0.512 -0.594
SMILES: N#C/C=C\C=N/CN

15
C5H7N3
H 2.707 -2.048 0.829
C -1.710 -0.263 0.020
N 0.508 -0.632 0.752
C 1.902 -0.192 0.795
H 2.045 0.728 0.221
C -2.330 1.704 -1.268
H -1.992 -1.191 0.496
H 2.612 -1.409 -0.661
N 2.818 -1.191 0.305
H 2.139 0.012 1.838
N -2.090 2.705 -1.799
C -0.307 0.116 0.121
H -3.668 0.145 -0.669
C -2.639 0.468 -0.619
H 0.003 1.048 -0.362
SMILES: N#C/C=C\C=N\CN

12
C4H5N3
H -2.846 -0.502 1.048
H 1.723 -1.457 0.271
N -2.845 0.206 0.324
N 4.123 0.293 -0.952
H -3.470 0.969 0.519
C 1.780 -0.474 -0.176
C 0.687 0.297 -0.314
H -0.738 -1.112 0.574
C -0.622 -0.125 0.121
N -1.619 0.669 -0.040
H 0.757 1.278 -0.764
C 3.069 -0.042 -0.609
SMILES: N#C/C=C/C=N/N

12
C4H5N3
C -0.903 -0.477 -1.380
N -2.510 -2.495 -1.535
C -1.791 -1.589 -1.461
H 0.643 1.672 -1.012
H -0.539 -0.684 0.671
H -0.717 0.067 -2.296
H 1.119 -0.345 1.885
N 1.264 1.401 0.873
C 0.566 1.031 -0.143
N 1.201 0.654 2.017
H 1.983 0.884 2.606
C -0.315 -0.119 -0.224
SMILES: N#C/C=C/C=N\N